## Heats of reaction (computed, isolated molecules, 298.15 K, ±2 kJ/mol)

reaction: type; ΔH (kJ/mol); Gibbs energy of reaction (kJ/mol); log10 K
- COCC(C)(C)C=O + C (methane) -> CC=O (acetaldehyde) + COCC(C)C: exchange of groups with methane; 18; 8; -1.4
- COCC(C)(C)C=O + [H][H] (hydrogen) -> COCC(C)(C)CO: hydrogenation of the C=O bond; -79; -40; 7.0
- COCC(C)(C)C=O + CO (methanol) -> COCC(C)(C)C(O)OC: addition of methanol to the carbonyl group; -61; -4; 0.6
- COCC(C)(C)C=O + O (water) -> COCC(C)(C)C(O)O: hydration of the carbonyl group; -41; 10; -1.8
- COCC(C)(C)C=O + C (methane) -> CC(C)C=O + CCOC: exchange of groups with methane; 19; 10; -1.7
- COCC(C)(C)C=O + OO (hydrogen peroxide) -> COCC(C)(C)C(=O)O + O (water): oxidation of the C(=O)-H group with hydrogen peroxide; -368; -361; 63.3
- COCC(C)(C)C=O + CN (methylamine) -> CN=CC(C)(C)COC + O (water): imine formation with methylamine; -21; -15; 2.6
- COCC(C)(C)C=O + ClCl (chlorine) -> COC(Cl)C(C)(C)C=O + Cl (hydrogen chloride): chlorination of a saturated carbon; -140; -136; 23.9
- C=CC1COC(N)C1 + Cl (hydrogen chloride) -> NC1CC(CCCl)CO1: addition of hydrogen chloride to the C=C bond; -60; -13; 2.3
- C=CC1COC(N)C1 + ClCl (chlorine) -> C=CC1COC(N)(Cl)C1 + Cl (hydrogen chloride): chlorination of a saturated carbon; -150; -146; 25.6
- C=CC1COC(N)C1 + ClCl (chlorine) -> C=CC1CC(N)OC1Cl + Cl (hydrogen chloride): chlorination of a saturated carbon; -150; -145; 25.4
- C=CC1COC(N)C1 + BrBr (bromine) -> NC1CC(C(Br)CBr)CO1: addition of bromine to the C=C bond; -118; -70; 12.2
- C=CC1COC(N)C1 + C (methane) -> C=C (ethylene) + CC1COC(N)C1: exchange of groups with methane; 21; 18; -3.2
- C=CC1COC(N)C1 + O (water) -> CC(O)C1COC(N)C1: addition of water to the C=C bond; -49; -2; 0.3
- C=CC1COC(N)C1 + O (water) -> NC1CC(CCO)CO1: addition of water to the C=C bond; -31; 17; -2.9
- C=CC1COC(N)C1 + C=CC=C (1,3-butadiene) -> NC1CC(C2CC=CCC2)CO1: Diels-Alder reaction with 1,3-butadiene; -165; -103; 18.0
- OB(O)CC(O)O -> OC=CB(O)O + O (water): loss of water; 45; -2; 0.3
- OB(O)CC(O)O + C (methane) -> CB(O)O + CC(O)O: exchange of groups with methane; 17; 4; -0.8
- OB(O)CC(O)O + C (methane) -> CCB(O)O + OCO: exchange of groups with methane; 51; 41; -7.2
- OB(O)CC(O)O + ClCl (chlorine) -> OB(O)C(Cl)C(O)O + Cl (hydrogen chloride): chlorination of a saturated carbon; -114; -113; 19.7
- OB(O)CC(O)O -> O=C(O)CB(O)O + [H][H] (hydrogen): loss of hydrogen from the alcohol; 0; -37; 6.4
- OB(O)CC(O)O + ClCl (chlorine) -> OB(O)CC(O)(O)Cl + Cl (hydrogen chloride): chlorination of a saturated carbon; -138; -136; 23.8
- COC(=O)C(C)CCN + O (water) -> CC(CCN)C(=O)O + CO (methanol): hydrolysis of the C(=O)-O bond; 20; 18; -3.2
- COC(=O)C(C)CCN + ClCl (chlorine) -> COC(=O)C(C)C(Cl)CN + Cl (hydrogen chloride): chlorination of a saturated carbon; -126; -121; 21.2
- COC(=O)C(C)CCN + C (methane) -> CC(C)CCN + COC=O (methyl formate): exchange of groups with methane; 45; 34; -5.9
- COC(=O)C(C)CCN + ClCl (chlorine) -> COC(=O)C(C)CC(N)Cl + Cl (hydrogen chloride): chlorination of a saturated carbon; -152; -150; 26.2
- O=C(Br)CC1CCC1 + C (methane) -> CCC1CCC1 (ethylcyclobutane) + O=CBr: exchange of groups with methane; 51; 43; -7.6
- O=C(Br)CC1CCC1 + Cl (hydrogen chloride) -> O=C(Cl)CC1CCC1 + Br (hydrogen bromide): exchange of bromine for chlorine; 5; 4; -0.8
- O=C(Br)CC1CCC1 + [H][H] (hydrogen) -> CCC(C)CC(=O)Br: opening of the four-membered ring with hydrogen; -146; -115; 20.1
- O=C(Br)CC1CCC1 + C (methane) -> CC(=O)Br + CC1CCC1 (methylcyclobutane): exchange of groups with methane; 14; 5; -0.9
- O=C(Br)CC1CCC1 + ClCl (chlorine) -> O=C(Br)C(Cl)C1CCC1 + Cl (hydrogen chloride): chlorination of a saturated carbon; -108; -105; 18.3
- O=C(Br)CC1CCC1 + [H][H] (hydrogen) -> CCCCCC(=O)Br: opening of the four-membered ring with hydrogen; -141; -111; 19.4
- O=C(Br)CC1CCC1 + ClCl (chlorine) -> O=C(Br)CC1(Cl)CCC1 + Cl (hydrogen chloride): chlorination of a saturated carbon; -130; -125; 21.9
- CC(C)COC(=O)CO + ClCl (chlorine) -> CC(C)COC(=O)C(O)Cl + Cl (hydrogen chloride): chlorination of a saturated carbon; -128; -124; 21.6
- CC(C)COC(=O)CO + C (methane) -> CC(C)C (isobutane) + COC(=O)CO: exchange of groups with methane; 23; 17; -3.0
- CC(C)COC(=O)CO + ClCl (chlorine) -> CC(C)(Cl)COC(=O)CO + Cl (hydrogen chloride): chlorination of a saturated carbon; -134; -130; 22.8
- CC(C)COC(=O)CO + O (water) -> CC(C)CO + O=C(O)CO: hydrolysis of the C(=O)-O bond; 22; 16; -2.7
- CC(C)COC(=O)CO -> CC(C)COC(=O)C=O + [H][H] (hydrogen): loss of hydrogen from the alcohol; 107; 70; -12.3
- ON=CC1CC1B(O)O + [H][H] (hydrogen) -> CC(C=NO)CB(O)O: opening of the three-membered ring with hydrogen; -135; -100; 17.6
- ON=CC1CC1B(O)O + [H][H] (hydrogen) -> CC(CC=NO)B(O)O: opening of the three-membered ring with hydrogen; -135; -99; 17.4
- ON=CC1CC1B(O)O + C (methane) -> C=NO + CC1CC1B(O)O: exchange of groups with methane; 33; 25; -4.4
- ON=CC1CC1B(O)O + ClCl (chlorine) -> ON=CC1(Cl)CC1B(O)O + Cl (hydrogen chloride): chlorination of a saturated carbon; -109; -106; 18.5
- ON=CC1CC1B(O)O + ClCl (chlorine) -> ON=CC1C(Cl)C1B(O)O + Cl (hydrogen chloride): chlorination of a saturated carbon; -103; -102; 17.8
- ON=CC1CC1B(O)O + [H][H] (hydrogen) -> ONCC1CC1B(O)O: hydrogenation of the C=N bond; -43; -7; 1.2
- NCCCBr + C (methane) -> CBr (bromomethane) + CCCN: exchange of groups with methane; 21; 16; -2.7
- NCCCBr -> C=CCN + Br (hydrogen bromide): loss of hydrogen bromide; 74; 31; -5.4
- NCCCBr + N (ammonia) -> NCCCN + Br (hydrogen bromide): exchange of bromine for amino; 26; 30; -5.2
- NCCCBr + ClCl (chlorine) -> NCC(Cl)CBr + Cl (hydrogen chloride): chlorination of a saturated carbon; -130; -127; 22.3
- NCCCBr + C (methane) -> CCCBr + CN (methylamine): exchange of groups with methane; 21; 13; -2.3
- NCCCBr + Cl (hydrogen chloride) -> NCCCCl + Br (hydrogen bromide): exchange of bromine for chlorine; 9; 9; -1.6
- NCCCBr + ClCl (chlorine) -> NC(Cl)CCBr + Cl (hydrogen chloride): chlorination of a saturated carbon; -150; -147; 25.7
- CC(C)C1CCNCN1 + C (methane) -> CC1CCNCN1 + CCC (propane): exchange of groups with methane; 13; 6; -1.0
- CC(C)C1CCNCN1 + ClCl (chlorine) -> CC(C)C1CCNC(Cl)N1 + Cl (hydrogen chloride): chlorination of a saturated carbon; -135; -132; 23.1
- CC(C)C1CCNCN1 + ClCl (chlorine) -> CC(C)C1NCNCC1Cl + Cl (hydrogen chloride): chlorination of a saturated carbon; -140; -136; 23.8
- ClC1NCCCCN1 + ClCl (chlorine) -> ClC1CCCNC(Cl)N1 + Cl (hydrogen chloride): chlorination of a saturated carbon; -135; -131; 23.0
- ClC1NCCCCN1 + ClCl (chlorine) -> ClC1CCNC(Cl)NC1 + Cl (hydrogen chloride): chlorination of a saturated carbon; -128; -125; 21.9
- ClC1NCCCCN1 + O (water) -> OC1NCCCCN1 + Cl (hydrogen chloride): exchange of chlorine for hydroxyl; 7; 13; -2.3
- CC(C)(C)CO[SiH3] + ClCl (chlorine) -> CC(C)(CCl)CO[SiH3] + Cl (hydrogen chloride): chlorination of a saturated carbon; -122; -119; 20.9
- CC(C)(C)CO[SiH3] + ClCl (chlorine) -> CC(C)(C)C(Cl)O[SiH3] + Cl (hydrogen chloride): chlorination of a saturated carbon; -139; -135; 23.6
- CC(C)(C)CO[SiH3] + C (methane) -> CC(C)C (isobutane) + CCO[SiH3]: exchange of groups with methane; 24; 16; -2.7